# Binding of pairs of molecules (computed, gas phase, best geometry found, against the relaxed molecules far apart, from a machine-learned potential, ±0.1 kcal/mol)

pair: binding energy (kcal/mol)
- S=C=NCCCl with CCO: 6.4